Isomers of C13H16S2, computed (gas phase, 298.15 K, ±3 kJ/mol):

| isomer | enthalpy above the lowest of these (kJ/mol) |
| --- | --- |
| C=C[C@@H](SC)S/C=C\Cc1ccccc1 | 15.4 |
| C=C[C@@H](SC)S/C=C/c1ccc(C)cc1 | 0.0 |